Calculated conformers of OC[C@@]12C[C@@H]1NC[C@](S)(/C=C\c1ccnnc1)C2 (gas phase, atoms numbered as in the SMILES, hydrogens last, from a machine-learned potential, ±0.1 kcal/mol)

conformer: shape | ΔE (kcal/mol)
- 1: H19-O1-C2-C3 -157°; O1-C2-C3-C4 -148°; C7-C8-S9-H28 91°; C7-C8-C10-C11 -152°; C10-C11-C12-C13 137° | 0.00
- 2: H19-O1-C2-C3 23°; O1-C2-C3-C4 -159°; C7-C8-S9-H28 23°; C7-C8-C10-C11 -151°; C10-C11-C12-C13 126° | 0.65
- 3: H19-O1-C2-C3 28°; O1-C2-C3-C4 -163°; C7-C8-S9-H28 23°; C7-C8-C10-C11 35°; C10-C11-C12-C13 -135° | 0.73
- 4: H19-O1-C2-C3 26°; O1-C2-C3-C4 -162°; C7-C8-S9-H28 22°; C7-C8-C10-C11 -2°; C10-C11-C12-C13 96° | 1.21
- 5: H19-O1-C2-C3 -57°; O1-C2-C3-C4 83°; C7-C8-S9-H28 33°; C7-C8-C10-C11 -153°; C10-C11-C12-C13 129° | 1.38